Relaxed molecules: computed positions (Å); atoms in the order of the SMILES, hydrogens last

C=C/C=N/CF:

atom x y z
C1 -1.045 2.012 1.023
C2 -1.039 0.697 0.786
C3 0.014 0.063 0.005
N4 -0.003 -1.194 -0.205
C5 1.035 -1.784 -0.975
F6 1.995 -0.891 -1.436
H7 -1.826 2.481 1.601
H8 -0.259 2.649 0.639
H9 -1.819 0.049 1.163
H10 0.802 0.705 -0.389
H11 0.597 -2.263 -1.849
H12 1.550 -2.523 -0.364

CCCOC(=O)OCC(F)(F)F:

atom x y z
C1 0.818 -0.201 -2.824
C2 -0.510 -0.688 -2.263
C3 -0.342 -1.765 -1.215
O4 0.408 -1.275 -0.080
C5 -0.306 -0.601 0.807
O6 -1.490 -0.404 0.787
O7 0.544 -0.185 1.766
C8 -0.037 0.605 2.786
C9 0.275 2.064 2.535
F10 1.587 2.300 2.550
F11 -0.287 2.809 3.491
F12 -0.194 2.475 1.358
H13 1.449 0.206 -2.035
H14 1.362 -1.018 -3.299
H15 0.665 0.577 -3.569
H16 -1.075 0.138 -1.830
H17 -1.128 -1.107 -3.061
H18 -1.301 -2.136 -0.863
H19 0.260 -2.590 -1.588
H20 0.418 0.316 3.728
H21 -1.116 0.478 2.817

C=C/C=C(\SC)C(=O)C(=O)O:

atom x y z
C1 -2.115 -2.750 0.747
C2 -1.098 -1.900 0.951
C3 -0.711 -0.942 -0.059
C4 0.357 -0.106 0.016
S5 1.506 -0.207 1.349
C6 1.671 1.526 1.823
C7 0.700 0.783 -1.102
O8 1.784 1.335 -1.200
C9 -0.307 1.107 -2.241
O10 -1.460 0.782 -2.277
O11 0.275 1.832 -3.191
H12 -2.667 -2.747 -0.184
H13 -2.410 -3.463 1.502
H14 -0.547 -1.911 1.881
H15 -1.320 -0.902 -0.951
H16 0.703 1.945 2.084
H17 2.144 2.101 1.033
H18 2.308 1.527 2.704
H19 1.186 1.990 -2.886